Deprotonation enthalpies of N=CCS (calculated, gas phase, 298.15 K, ±0.4 kcal/mol):

ion formed: atom; deprotonation enthalpy (kcal/mol)
N=CC[S-]: S; 344.3